Reaction enthalpies from bond strengths (computed, isolated molecules, 298.15 K, bond dissociation enthalpies in kcal/mol, from a machine-learned potential, ±0.6 kcal/mol):

CC(=O)CC(O)CC(F)(F)F + hydrogen peroxide, OO -> acetic acid, CC(=O)O + OCC(O)CC(F)(F)F; broken C-C in CC(=O)CC(O)CC(F)(F)F 86.9, O-O in hydrogen peroxide, OO 50.1; formed C-O in acetic acid, CC(=O)O 109.3, C-O in OCC(O)CC(F)(F)F 97.0; ΔH 137.0 - 206.3 = -69.3 kcal/mol